**Computed proton affinities (isolated molecules, 298.15 K, machine-learned potential, ±2 kJ/mol)**

**FC(F)COCOCOc1ccccc1**

ion formed,atom,proton affinity (kJ/mol)
FC(F)COCOC[OH+]c1ccccc1,O,834
FC(F)C[OH+]COCOc1ccccc1,O,816
FC(F)COC[OH+]COc1ccccc1,O,813

**FCCOCOCOC(F)(F)F**

ion formed,atom,proton affinity (kJ/mol)
FCCOC[OH+]COC(F)(F)F,O,804
FCC[OH+]COCOC(F)(F)F,O,794
FCCOCOC[OH+]C(F)(F)F,O,777